**Bond strengths (computed, isolated molecules, 298.15 K, ±1.7 kJ/mol)**

**CP(C)C=N**

bond: radicals formed; bond dissociation enthalpy (kJ/mol)
C-P: [CH3] + C[P]C=N; 299.4
C-P: C[P]C + [CH]=N; 292.4
C-H: [CH2]P(C)C=N + [H]; 412.0
C-H: CP(C)[C]=N + [H]; 379.0
N-H: CP(C)C=[N] + [H]; 357.8

**CS(=O)(=O)C=N**

C-S: [CH3] + N=C[S](=O)=O; 292.7
C-S: C[S](=O)=O + [CH]=N; 271.1
C-H: [CH2]S(=O)(=O)C=N + [H]; 436.1
C-H: CS(=O)(=O)[C]=N + [H]; 405.4
N-H: CS(=O)(=O)C=[N] + [H]; 378.3

**Cc1ccc(C=N)cc1**

C-C: [CH3] + N=Cc1cc[c]cc1; 433.2
C-C: Cc1cc[c]cc1 + [CH]=N; 440.4
C-H: [CH2]c1ccc(C=N)cc1 + [H]; 370.2
C-H: Cc1[c]cc(C=N)cc1 + [H]; 471.9
C-H: Cc1c[c]c(C=N)cc1 + [H]; 472.1
C-H: Cc1ccc([C]=N)cc1 + [H]; 405.4
N-H: Cc1ccc(C=[N])cc1 + [H]; 382.1

**N=CBr**

C-Br: [CH]=N + [Br]; 298.2
N-H: [N]=CBr + [H]; 391.3
C-H: N=[C]Br + [H]; 407.0

**N=CC1CCC1**

C-C: [CH]=N + [CH]1CCC1; 376.2
N-H: [N]=CC1CCC1 + [H]; 374.6
C-H: N=[C]C1CCC1 + [H]; 397.9
C-H: N=C[C]1CCC1 + [H]; 366.1
C-H: N=CC1[CH]CC1 + [H]; 422.2
C-H: N=CC1C[CH]C1 + [H]; 422.4

**N=CCC(=O)O**

C-C: [CH]=N + [CH2]C(=O)O; 356.4
C-C: [CH2]C=N + O=[C]O; 343.7
C-O: N=CC[C]=O + [OH]; 460.8
N-H: [N]=CCC(=O)O + [H]; 382.5
C-H: N=[C]CC(=O)O + [H]; 408.6
C-H: N=C[CH]C(=O)O + [H]; 365.1
O-H: N=CCC([O])=O + [H]; 465.9

**N=CCCO**

C-C: [CH]=N + [CH2]CO; 386.2
C-C: [CH2]C=N + [CH2]O; 331.6
C-O: [CH2]CC=N + [OH]; 408.3
N-H: [N]=CCCO + [H]; 382.2
C-H: N=[C]CCO + [H]; 402.2
C-H: N=C[CH]CO + [H]; 377.3
C-H: N=CC[CH]O + [H]; 395.8
O-H: N=CCC[O] + [H]; 457.0

**N=CCCl**

C-C: [CH]=N + [CH2]Cl; 362.0
C-Cl: [CH2]C=N + [Cl]; 304.6
N-H: [N]=CCCl + [H]; 382.7
C-H: N=[C]CCl + [H]; 411.2
C-H: N=C[CH]Cl + [H]; 366.0